Conformers, computed (isolated molecules, atoms numbered as in the SMILES, hydrogens last, machine-learned potential, ±0.004 eV)

**CC(=O)c1cccc2c(S(C)(=O)=O)ccnc12**

conformer: shape | ΔE (eV)
1: C1-C2-C4-C5 -143°; C8-C9-S10-C11 -71° | 0.000
2: C1-C2-C4-C5 -145°; C8-C9-S10-C11 70° | 0.007

**CC(=O)c1cccc2c1C[C@H]1OCCC[C@H](Cl)C[C@@H]1C2**

conformer: shape; ΔE (eV)
1: C1-C2-C4-C5 -22°; 0.000
2: C1-C2-C4-C5 136°; 0.070
3: C1-C2-C4-C5 -23°; 0.086
4: C1-C2-C4-C5 -22°; 0.091

**CC(=O)c1cccc2c1C[C@H]1OCCC[C@@H](Cl)C[C@H]1C2**

1: C1-C2-C4-C5 22°; 0.000
2: C1-C2-C4-C5 23°; 0.020
3: C1-C2-C4-C5 -19°; 0.036